Geometry (calculated, gas phase, Å, at the energy minimum):

**C=CCC(=O)NCOc1ccccc1, C11H13NO2**

27
C=CCC(=O)NCOc1ccccc1 C11H13NO2
C 0.214 -3.027 -2.469
C 0.619 -1.862 -2.975
C -0.116 -0.571 -2.798
C 0.567 0.440 -1.887
O 0.401 1.639 -2.021
N 1.334 -0.101 -0.901
C 1.967 0.674 0.128
O 1.536 0.296 1.417
C 0.272 0.650 1.814
C -0.124 0.132 3.047
C -1.374 0.442 3.557
C -2.240 1.269 2.844
C -1.836 1.777 1.618
C -0.582 1.473 1.089
H 0.782 -3.933 -2.617
H -0.706 -3.102 -1.903
H 1.543 -1.821 -3.540
H -1.103 -0.756 -2.367
H -0.264 -0.063 -3.749
H 1.418 -1.103 -0.864
H 1.778 1.724 -0.086
H 3.037 0.484 0.142
H 0.562 -0.506 3.586
H -1.673 0.038 4.514
H -3.215 1.512 3.241
H -2.497 2.419 1.053
H -0.300 1.877 0.127

Rotational constants (GHz): 1.149, 0.374, 0.371

**C=CCC(=O)NCP(C)C, C7H14NOP**

24
C=CCC(=O)NCP(C)C C7H14NOP
C -0.577 3.208 -0.064
C -1.008 2.091 -0.652
C -0.384 1.487 -1.870
C 0.319 0.157 -1.621
O 0.346 -0.725 -2.461
N 0.937 0.056 -0.418
C 1.637 -1.143 -0.013
P 0.725 -2.291 1.124
C 0.237 -1.097 2.434
C -0.872 -2.416 0.235
H 0.261 3.763 -0.466
H -1.057 3.601 0.820
H -1.854 1.562 -0.227
H -1.130 1.290 -2.638
H 0.353 2.172 -2.293
H 0.815 0.809 0.236
H 2.575 -0.872 0.472
H 1.876 -1.698 -0.919
H 1.120 -0.756 2.975
H -0.298 -0.235 2.032
H -0.415 -1.601 3.147
H -0.730 -2.941 -0.708
H -1.571 -2.985 0.848
H -1.302 -1.435 0.028

Rotational constants (GHz): 1.603, 0.701, 0.583

**C=CCC(=O)NCS(C)(=O)=O, C6H11NO3S**

22
C=CCC(=O)NCS(C)(=O)=O C6H11NO3S
C 0.074 2.817 -1.239
C 0.887 2.289 -0.327
C 0.455 1.917 1.062
C 0.570 0.415 1.220
O 1.644 -0.155 1.266
N -0.619 -0.258 1.266
C -0.653 -1.686 1.192
S -0.992 -2.255 -0.474
C 0.423 -1.748 -1.398
O -2.126 -1.508 -0.942
O -1.034 -3.687 -0.432
H -0.962 3.035 -1.014
H 0.426 3.054 -2.232
H 1.920 2.074 -0.573
H 1.120 2.366 1.800
H -0.562 2.261 1.250
H -1.464 0.239 1.042
H 0.303 -2.090 1.513
H -1.463 -2.108 1.786
H 0.491 -0.663 -1.385
H 1.310 -2.204 -0.970
H 0.250 -2.105 -2.410

Rotational constants (GHz): 1.679, 0.585, 0.525

**C=CCC(=O)NCc1ccc(F)cc1, C11H12FNO**

26
C=CCC(=O)NCc1ccc(F)cc1 C11H12FNO
C 3.013 2.323 -1.131
C 1.690 2.277 -1.283
C 0.995 1.586 -2.415
C 0.220 0.339 -2.009
O -0.816 0.015 -2.564
N 0.797 -0.400 -1.029
C 0.171 -1.603 -0.511
C -0.713 -1.338 0.681
C -1.956 -0.723 0.509
C -2.766 -0.447 1.602
C -2.317 -0.795 2.865
F -3.100 -0.532 3.925
C -1.097 -1.406 3.073
C -0.297 -1.674 1.966
H 3.675 1.864 -1.854
H 3.467 2.829 -0.292
H 1.055 2.750 -0.542
H 0.274 2.244 -2.895
H 1.722 1.283 -3.171
H 1.578 0.001 -0.537
H -0.410 -2.027 -1.327
H 0.955 -2.310 -0.242
H -2.280 -0.460 -0.490
H -3.732 0.024 1.489
H -0.788 -1.664 4.075
H 0.661 -2.157 2.109

Rotational constants (GHz): 1.268, 0.319, 0.304